Bond lengths and angles of COC[C@H]1CC[C@H]([C@@H]2CO2)CC1 (computed, isolated molecules, atoms numbered as in the SMILES, hydrogens last)

bond: length (Å)
C1-O2: 1.407
O2-C3: 1.410
C3-C4: 1.513
C4-C5: 1.526
C5-C6: 1.524
C6-C7: 1.527
C7-C8: 1.500
C8-C9: 1.460
C9-O10: 1.432
C7-C11: 1.527
C11-C12: 1.524
C12-C4: 1.526
O10-C8: 1.431

angle: value (degrees)
C1-O2-C3: 111.6
O2-C3-C4: 109.5
C3-C4-C5: 110.4
C3-C4-C12: 111.4
C5-C4-C12: 110.4
C4-C5-C6: 111.5
C5-C6-C7: 111.4
C6-C7-C8: 110.8
C6-C7-C11: 110.5
C8-C7-C11: 110.8
C7-C8-C9: 121.9
C7-C8-O10: 116.5
C9-C8-O10: 59.4
C8-C9-O10: 59.3